Geometry and vibrations, calculated (gas phase, Å, at the energy minimum)

CC(=O)NC(=O)/C=C/[C@H](O)CO, C7H11NO4:

Harmonic vibrations (cm^-1): 27, 46, 79, 90, 98, 158, 183, 198, 206, 276, 291, 319, 337, 400, 431, 491, 555, 566, 581, 654, 690, 756, 804, 836, 870, 888, 946, 986, 1007, 1031, 1057, 1067, 1100, 1132, 1158, 1213, 1254, 1296, 1306, 1334, 1366, 1383, 1413, 1418, 1429, 1459, 1480, 1506, 1508, 1707, 1765, 1785, 3041, 3050, 3071, 3128, 3147, 3154, 3180, 3186, 3604, 3773, 3822
Zero-point energy: 115.9 kcal/mol
Entropy at 298.15 K (vibrations below 60 cm^-1 counted as 60): 477.9 J/(mol K)
Rotational constants (GHz): 2.276, 0.344, 0.328

23
CC(=O)NC(=O)/C=C/[C@H](O)CO
O 3.45 0.72 -0.69
N -2.07 -0.55 -0.83
H -0.27 1.30 -0.82
H -3.30 -2.35 0.90
O -3.92 -1.21 -1.91
C -3.22 -2.65 -0.14
O -0.92 -1.45 0.93
C 3.29 1.25 0.61
H 2.07 2.42 -1.03
C -0.12 0.58 -0.03
H -4.09 -3.22 -0.45
H 0.98 -0.00 1.63
O 1.63 2.76 -0.24
H 4.02 2.05 0.69
H -2.31 -3.25 -0.21
C 0.88 0.73 0.84
H 3.50 0.51 1.38
C 1.89 1.83 0.78
C -1.05 -0.57 0.10
C -3.13 -1.45 -1.02
H 1.86 2.38 1.73
H -2.10 0.23 -1.47
H 2.91 -0.08 -0.76

CC(=O)NC(=O)/C=C/[C@H](O)Oc1ccccc1, C12H13NO4:

Harmonic vibrations (cm^-1): 18, 36, 38, 64, 65, 97, 123, 156, 174, 196, 214, 224, 268, 308, 337, 373, 397, 419, 429, 516, 552, 563, 583, 590, 624, 647, 674, 704, 730, 767, 813, 831, 839, 843, 886, 910, 967, 981, 999, 1002, 1013, 1018, 1045, 1054, 1067, 1078, 1105, 1141, 1162, 1171, 1197, 1258, 1279, 1300, 1308, 1323, 1340, 1360, 1375, 1418, 1440, 1459, 1480, 1493, 1506, 1533, 1639, 1652, 1714, 1769, 1787, 3044, 3070, 3146, 3180, 3181, 3186, 3193, 3193, 3206, 3213, 3227, 3605, 3804
Zero-point energy: 148.2 kcal/mol
Entropy at 298.15 K (vibrations below 60 cm^-1 counted as 60): 546.0 J/(mol K)
Rotational constants (GHz): 1.946, 0.136, 0.130

30
CC(=O)NC(=O)/C=C/[C@H](O)Oc1ccccc1
H 1.76 -0.15 -1.58
H -0.92 -2.72 -4.97
H 0.81 3.05 4.83
H 1.91 -0.43 0.89
H -1.20 -0.08 -0.79
C 0.34 0.64 0.62
C 0.13 -0.85 -2.93
O -0.41 0.02 1.63
H -0.95 2.20 6.35
H -0.29 -2.47 -6.63
C -0.40 -2.04 -5.64
N 1.10 -1.18 -3.85
H -2.10 -0.66 3.36
C -1.63 0.71 4.96
H 0.15 1.72 0.63
H -2.40 0.33 5.62
C 0.69 -0.29 -1.67
H 1.14 2.03 2.61
O -1.06 -1.01 -3.12
C -0.49 0.64 2.85
C -0.82 1.76 5.37
H -1.00 -1.13 -5.68
C 0.34 1.68 3.25
C 0.97 -1.74 -5.13
C -1.47 0.15 3.71
O 1.99 -1.95 -5.76
H 2.06 -1.01 -3.60
C -0.13 0.05 -0.67
O 1.72 0.51 0.82
C 0.16 2.24 4.51

CC(=O)N[C@H](O)/C=C/C(=O)CCO, C8H13NO4:

Harmonic vibrations (cm^-1): 25, 30, 40, 61, 65, 116, 129, 146, 163, 204, 239, 270, 310, 373, 418, 439, 469, 519, 530, 541, 555, 613, 649, 688, 705, 836, 886, 899, 936, 978, 993, 1014, 1024, 1063, 1064, 1096, 1107, 1109, 1171, 1213, 1234, 1256, 1268, 1302, 1328, 1387, 1400, 1406, 1411, 1431, 1440, 1447, 1480, 1496, 1512, 1536, 1697, 1738, 1747, 3027, 3029, 3038, 3061, 3073, 3110, 3145, 3155, 3174, 3202, 3638, 3774, 3806
Zero-point energy: 133.6 kcal/mol
Entropy at 298.15 K (vibrations below 60 cm^-1 counted as 60): 514.4 J/(mol K)
Rotational constants (GHz): 2.671, 0.242, 0.233

26
CC(=O)N[C@H](O)/C=C/C(=O)CCO
O -5.15 0.42 -0.35
H 1.43 -2.02 0.98
H -0.31 -0.23 1.50
H -3.21 -0.54 -1.96
H -2.44 1.01 -2.28
H 5.45 0.51 0.80
C 4.62 0.45 1.50
C 1.37 -1.11 0.38
H -0.53 -0.60 -1.52
H 2.11 0.80 0.96
H 2.48 -1.88 -0.95
O 1.64 -1.41 -0.96
C -0.82 -0.32 -0.52
H 4.18 1.43 1.63
H -4.13 2.16 -0.84
O 3.97 -1.71 0.69
H -4.67 0.40 0.48
C 0.00 -0.51 0.51
H 5.02 0.11 2.46
C 3.64 -0.57 1.01
N 2.33 -0.18 0.94
C -4.33 1.16 -1.24
C -3.02 0.46 -1.54
O -2.55 0.62 0.80
H -4.90 1.28 -2.16
C -2.17 0.28 -0.31